## Proton affinities of CS(=O)(=O)CC(=O)OCc1ccccc1, computed (gas phase, 298.15 K, ±0.6 kcal/mol)

ion formed,atom,proton affinity (kcal/mol)
CS(=O)(=O)CC(=[OH+])OCc1ccccc1,O,203.3
CS(=O)(=[OH+])CC(=O)OCc1ccccc1,O,201.3
CS(=O)(=O)CC(=O)[OH+]Cc1ccccc1,O,191.4